Enthalpies of isomers, computed (gas phase, 298.15 K):

**C9H12O4 (±2 kJ/mol)**

{"isomer": "C=CCC(=O)/C=C/[C@@H](O)OC(C)=O", "enthalpy_above_the_lowest_of_these_kj_per_mol": 18}
{"isomer": "CC(=O)CC(=O)/C=C/[C@@H](O)C(C)=O", "enthalpy_above_the_lowest_of_these_kj_per_mol": 0}
{"isomer": "C=CC[C@@H](O)/C=C/C(=O)C(=O)OC", "enthalpy_above_the_lowest_of_these_kj_per_mol": 84}
{"isomer": "C=CCC(=O)/C=C/[C@@H](O)C(=O)OC", "enthalpy_above_the_lowest_of_these_kj_per_mol": 56}
{"isomer": "CC(=O)C[C@@H](O)/C=C/C(=O)C(C)=O", "enthalpy_above_the_lowest_of_these_kj_per_mol": 15}
{"isomer": "C=CCC(=O)/C=C/[C@@H](O)CC(=O)O", "enthalpy_above_the_lowest_of_these_kj_per_mol": 1}

**C16H16F4N2 (±1.3 kJ/mol)**

{"isomer": "CN(c1ccc2ccccc2c1)[C@@]1(C(F)(F)F)NCC[C@H]1F", "enthalpy_above_the_lowest_of_these_kj_per_mol": 0}
{"isomer": "CN(c1ccc2ccccc2c1)[C@@]1(C(F)(F)F)NCC[C@@H]1F", "enthalpy_above_the_lowest_of_these_kj_per_mol": 0}

**C10H16O3 (±1 kJ/mol)**

{"isomer": "CC(=O)[C@@H]1COC(=O)[C@@H]1C(C)(C)C", "enthalpy_above_the_lowest_of_these_kj_per_mol": 14}
{"isomer": "CC(=O)[C@@H]1COC(=O)[C@H]1C(C)(C)C", "enthalpy_above_the_lowest_of_these_kj_per_mol": 0}

**C18H27BrN2O3 (±1.4 kJ/mol)**

{"isomer": "CCO[C@@H]1C[C@@H](COc2ccccc2)[C@@H](CN)[C@H](C(C)=O)N[C@@H]1Br", "enthalpy_above_the_lowest_of_these_kj_per_mol": 23}
{"isomer": "CCO[C@@H]1C[C@@H](COc2ccccc2)[C@@H](CN)[C@@H](C(C)=O)N[C@H]1Br", "enthalpy_above_the_lowest_of_these_kj_per_mol": 24}
{"isomer": "CCO[C@@H]1C[C@H](COc2ccccc2)[C@@H](CN)[C@@H](C(C)=O)N[C@@H]1Br", "enthalpy_above_the_lowest_of_these_kj_per_mol": 5}
{"isomer": "CCO[C@@H]1C[C@@H](COc2ccccc2)[C@H](CN)[C@H](C(C)=O)N[C@H]1Br", "enthalpy_above_the_lowest_of_these_kj_per_mol": 0}

**C13H17N (±1 kJ/mol)**

{"isomer": "C(/CC1CC1)=N\\CCc1ccccc1", "enthalpy_above_the_lowest_of_these_kj_per_mol": 0}
{"isomer": "C(/CC1CC1)=N/CCc1ccccc1", "enthalpy_above_the_lowest_of_these_kj_per_mol": 10}

**C18H27NO2S (±1.3 kJ/mol)**

{"isomer": "CS(=O)(=O)[C@@]12NCC[C@@H]1CCC[C@H]2CCCc1ccccc1", "enthalpy_above_the_lowest_of_these_kj_per_mol": 4}
{"isomer": "CS(=O)(=O)[C@@]12NCC[C@H]1CCC[C@H]2CCCc1ccccc1", "enthalpy_above_the_lowest_of_these_kj_per_mol": 20}
{"isomer": "CS(=O)(=O)[C@@]12NCC[C@@H]1CCC[C@@H]2CCCc1ccccc1", "enthalpy_above_the_lowest_of_these_kj_per_mol": 0}
{"isomer": "CS(=O)(=O)[C@@]12NCC[C@H]1CCC[C@@H]2CCCc1ccccc1", "enthalpy_above_the_lowest_of_these_kj_per_mol": 19}

**C8H15N (±0.8 kJ/mol)**

{"isomer": "CN(C)/C=C/C1CCC1", "enthalpy_above_the_lowest_of_these_kj_per_mol": 0}
{"isomer": "CN(C)/C=C\\C1CCC1", "enthalpy_above_the_lowest_of_these_kj_per_mol": 19}

**C6H7NO4S (±2 kJ/mol)**

{"isomer": "CC(=O)c1nc(S(C)(=O)=O)co1", "enthalpy_above_the_lowest_of_these_kj_per_mol": 91}
{"isomer": "CS(=O)(=O)c1cc(O)cc(O)n1", "enthalpy_above_the_lowest_of_these_kj_per_mol": 0}
{"isomer": "CC(=O)c1coc(S(C)(=O)=O)n1", "enthalpy_above_the_lowest_of_these_kj_per_mol": 105}